## Reaction enthalpies from bond strengths (computed, isolated molecules, 298.15 K, bond dissociation enthalpies in kJ/mol, ±2 kJ/mol)

CCN1CCN(O)CC1 + Br -> CBr + CN1CCN(O)CC1: ΔH 24.4 kJ/mol
  broken: C-C in CCN1CCN(O)CC1 342.5, Br-H in Br 364.7
  formed: C-Br in CBr 293.5, C-H in CN1CCN(O)CC1 389.3